Reaction enthalpies from bond strengths, calculated (gas phase, 298.15 K, bond dissociation enthalpies in kJ/mol, ±2 kJ/mol):

CC(C)c1ccn[nH]1 + chlorine, ClCl -> hydrogen chloride, Cl + CC(C)c1cc(Cl)n[nH]1
Broken: H-C in CC(C)c1ccn[nH]1 489, Cl-Cl in chlorine, ClCl 242
Formed: H-Cl in hydrogen chloride, Cl 431, C-Cl in CC(C)c1cc(Cl)n[nH]1 417
ΔH = 731 - 848 = -117 kJ/mol

COc1cc[nH]n1 + ammonia, N -> CON + c1cn[nH]c1
Broken: O-C in COc1cc[nH]n1 451, N-H in ammonia, N 449
Formed: O-N in CON 231, C-H in c1cn[nH]c1 491
ΔH = 900 - 722 = 178 kJ/mol

CP(C)c1ccn[nH]1 + chlorine, ClCl -> CP(C)c1cc(Cl)n[nH]1 + hydrogen chloride, Cl
Broken: C-H in CP(C)c1ccn[nH]1 489, Cl-Cl in chlorine, ClCl 242
Formed: C-Cl in CP(C)c1cc(Cl)n[nH]1 417, H-Cl in hydrogen chloride, Cl 431
ΔH = 731 - 848 = -117 kJ/mol

CS(=O)c1cc[nH]n1 + hydrogen chloride, Cl -> O=S(CCl)c1cc[nH]n1 + hydrogen, [H][H]
Broken: C-H in CS(=O)c1cc[nH]n1 429, Cl-H in hydrogen chloride, Cl 431
Formed: C-Cl in O=S(CCl)c1cc[nH]n1 342, H-H in hydrogen, [H][H] 435
ΔH = 860 - 777 = 83 kJ/mol